Enthalpies of isomers (computed, gas phase, 298.15 K, ±1.3 kJ/mol)

C12H17N3O5S:

| isomer | ΔH relative to the lowest isomer listed (kJ/mol) |
| --- | --- |
| O=[N+]([O-])[C@@H]1CCC[C@@H](NS(=O)(=O)c2ccncc2)OCC1 | 0.0 |
| O=[N+]([O-])[C@@H]1CCC[C@H](NS(=O)(=O)c2ccncc2)OCC1 | 3.3 |

C9H10O2:

| isomer | ΔH relative to the lowest isomer listed (kJ/mol) |
| --- | --- |
| C=C(/C=C/CO)c1ccco1 | 0.0 |
| C#CC(=O)CCC(=O)C1CC1 | 85.9 |
| C#C/C(=C/C(=O)OC)C1CC1 | 96.3 |
| C#C[C@@H]1C[C@@H]1/C=C/C(=O)OC | 101.9 |

C9H18N4O2P2S:

| isomer | ΔH relative to the lowest isomer listed (kJ/mol) |
| --- | --- |
| CCC[P@@](C)n1cc([P@@](C)[C@H](S)C[N+](=O)[O-])nn1 | 0.0 |
| CCC[P@@](C)n1cc([P@@](C)[C@@H](S)C[N+](=O)[O-])nn1 | 5.3 |
| CCC[P@@](C)n1cc([P@](C)[C@@H](S)C[N+](=O)[O-])nn1 | 5.4 |
| CCC[P@@](C)n1cc([P@](C)[C@H](S)C[N+](=O)[O-])nn1 | 8.6 |

C7H10N2O3:

| isomer | ΔH relative to the lowest isomer listed (kJ/mol) |
| --- | --- |
| COCNC(=O)Nc1ccco1 | 0.0 |
| NC(=O)[C@@H]1N[C@H]1C(=O)OC1CC1 | 53.7 |
| C=CCCC(=O)O/N=C/C(N)=O | 92.1 |
| CO[C@@H]1N[C@@H](O)Cc2nocc21 | 135.9 |
| CC(C)(C)c1coc([N+](=O)[O-])n1 | 261.1 |
| CN(C)C#CC1([N+](=O)[O-])COC1 | 552.6 |

C18H22F2N2O:

| isomer | ΔH relative to the lowest isomer listed (kJ/mol) |
| --- | --- |
| O=C(N[C@@H]1CC[C@@H]2[C@@H]3CCC[C@@H]3[C@]2(C(F)F)N1)c1ccccc1 | 0.0 |
| O=C(N[C@@H]1CC[C@@H]2[C@H]3CCC[C@H]3[C@]2(C(F)F)N1)c1ccccc1 | 3.0 |
| O=C(N[C@@H]1CC[C@@H]2[C@H]3CCC[C@H]3[C@@]2(C(F)F)N1)c1ccccc1 | 60.2 |
| O=C(N[C@@H]1CC[C@@H]2[C@@H]3CCC[C@@H]3[C@@]2(C(F)F)N1)c1ccccc1 | 93.8 |

C5H6O:

| isomer | ΔH relative to the lowest isomer listed (kJ/mol) |
| --- | --- |
| C=C/C=C/C=O | 0.0 |
| C=C(C)C=C=O | 1.0 |
| CC#CC(C)=O | 43.3 |
| C#C/C=C(/C)O | 64.1 |
| CC#C/C=C\O | 72.1 |
| CC(=O)C1=CC1 | 132.6 |
| CC#C[C@@H]1CO1 | 166.5 |
| C#CC[C@@H]1CO1 | 173.6 |